Enthalpies of isomers, calculated (isolated molecules, 298.15 K)

**C15H23F2N2P (±1.3 kJ/mol)**

isomer,enthalpy above the lowest of these (kJ/mol)
CC[P@](C)c1ccc2c(c1C(F)F)CCC[C@@H](N)CN2,0
CC[P@](C)c1ccc2c(c1C(F)F)CCC[C@H](N)CN2,0

**C8H12O2 (±1.9 kJ/mol)**

isomer,enthalpy above the lowest of these (kJ/mol)
C=C[C@H]1CC[C@@H]1C(=O)OC,101
C=C[C@H]1CC[C@@H]1OC(C)=O,81
O=C(O)C[C@@H]1[C@H]2CCC[C@H]21,0

**C6H9NO5 (±0.9 kJ/mol)**

isomer,enthalpy above the lowest of these (kJ/mol)
NC(=O)[C@H]1CO[C@H](C(=O)OO)C1,2
NC(=O)[C@H]1CO[C@@H](C(=O)OO)C1,0